Computed enthalpies of homolysis of COC(C)CCBr (isolated molecules, 298.15 K, ±0.4 kcal/mol):

| bond | radicals formed | enthalpy of homolysis (kcal/mol) |
| --- | --- | --- |
| C-Br | [CH2]CC(C)OC + [Br] (bromine atom) | 72.3 |
| C-O | [CH3] (methyl radical) + CC([O])CCBr | 84.1 |
| C-C | C[CH]OC + [CH2]CBr | 84.4 |
| C-C | CO[CH]CCBr + [CH3] (methyl radical) | 86.7 |
| C-O | C[O] (methoxy radical) + C[CH]CCBr | 87.4 |
| C-C | [CH2]C(C)OC + [CH2]Br | 92.1 |
| C-H | [CH2]OC(C)CCBr + [H] (hydrogen atom) | 95.7 |
| C-H | CO[C](C)CCBr + [H] (hydrogen atom) | 95.8 |
| C-H | COC(C)[CH]CBr + [H] (hydrogen atom) | 97.5 |
| C-H | COC(C)C[CH]Br + [H] (hydrogen atom) | 99.7 |
| C-H | [CH2]C(CCBr)OC + [H] (hydrogen atom) | 102.1 |